Calculated bond dissociation enthalpies of COc1cc(Cc2ccccc2)c(C(=O)O)o1 (isolated molecules, 298.15 K, ±3 kJ/mol)

bond: radicals formed, bond dissociation enthalpy (kJ/mol)
C-O: [CH3] + [O]c1cc(Cc2ccccc2)c(C(=O)O)o1, 200.2
C-O: C[O] + O=C(O)c1o[c]cc1Cc1ccccc1, 461.7
C-C: COc1c[c]c(C(=O)O)o1 + [CH2]c1ccccc1, 419.1
C-C: [CH2]c1cc(OC)oc1C(=O)O + [c]1ccccc1, 377.7
C-C: COc1cc(Cc2ccccc2)[c]o1 + O=[C]O, 487.5
C-O: COc1cc(Cc2ccccc2)c([C]=O)o1 + [OH], 450.6
C-H: [CH2]Oc1cc(Cc2ccccc2)c(C(=O)O)o1 + [H], 416.4
C-H: COc1[c]c(Cc2ccccc2)c(C(=O)O)o1 + [H], 506.5
C-H: COc1cc([CH]c2ccccc2)c(C(=O)O)o1 + [H], 348.6
C-H: COc1cc(Cc2[c]cccc2)c(C(=O)O)o1 + [H], 471.8
C-H: COc1cc(Cc2c[c]ccc2)c(C(=O)O)o1 + [H], 470.4
C-H: COc1cc(Cc2cc[c]cc2)c(C(=O)O)o1 + [H], 471.9
O-H: COc1cc(Cc2ccccc2)c(C([O])=O)o1 + [H], 459.7